# Conformers of N#CC[C@@H](CC(F)F)N=O (calculated, gas phase, atoms numbered as in the SMILES, hydrogens last, machine-learned potential, ±0.004 eV)

| conformer | shape | relative energy (eV) |
| --- | --- | --- |
| 1 | C2-C3-C4-C5 -53°; C3-C4-C5-C6 -74°; C4-C5-C6-F7 63°; C3-C4-N9-O10 -133° | 0.000 |
| 2 | C2-C3-C4-C5 62°; C3-C4-C5-C6 -175°; C4-C5-C6-F7 179°; C3-C4-N9-O10 123° | 0.049 |
| 3 | C2-C3-C4-C5 178°; C3-C4-C5-C6 -174°; C4-C5-C6-F7 -180°; C3-C4-N9-O10 128° | 0.070 |
| 4 | C2-C3-C4-C5 -176°; C3-C4-C5-C6 -65°; C4-C5-C6-F7 70°; C3-C4-N9-O10 140° | 0.074 |
| 5 | C2-C3-C4-C5 -50°; C3-C4-C5-C6 -163°; C4-C5-C6-F7 63°; C3-C4-N9-O10 102° | 0.077 |